Enthalpies of isomers of C8H18N2OSi (calculated, gas phase, 298.15 K, ±0.2 kcal/mol)

isomer	relative enthalpy (kcal/mol)
CN(C)[C@@H]1NC(=O)[C@@H]1[Si](C)(C)C	1.8
CN(C)[C@@H]1NC(=O)[C@H]1[Si](C)(C)C	0.0